## Bonds broken and formed, computed (isolated molecules, 298.15 K, bond dissociation enthalpies in kJ/mol, from a machine-learned potential, ±3 kJ/mol)

CC(C)(C)CC(=O)c1cccc(C=O)c1 + C → Cc1cccc(C(=O)CC(C)(C)C)c1 + C=O
Broken: C-C in CC(C)(C)CC(=O)c1cccc(C=O)c1 413.8, C-H in C 438.0
Formed: C-C in Cc1cccc(C(=O)CC(C)(C)C)c1 432.2, C-H in C=O 368.5
ΔH = 851.8 - 800.7 = 51.1 kJ/mol

CC(C)(C)CC(=O)c1cccc(O)c1 + O → CC(C)(C)CO + O=Cc1cccc(O)c1
Broken: C-C in CC(C)(C)CC(=O)c1cccc(O)c1 351.7, O-H in O 496.4
Formed: C-O in CC(C)(C)CO 397.2, C-H in O=Cc1cccc(O)c1 382.1
ΔH = 848.1 - 779.3 = 68.8 kJ/mol

CC(C)(C)CC(=O)c1cccc(S(C)(=O)=O)c1 + S → CS(=O)(=O)c1cccc(S)c1 + CC(C)(C)CC=O
Broken: C-C in CC(C)(C)CC(=O)c1cccc(S(C)(=O)=O)c1 404.8, S-H in S 380.5
Formed: C-S in CS(=O)(=O)c1cccc(S)c1 367.8, C-H in CC(C)(C)CC=O 368.8
ΔH = 785.3 - 736.6 = 48.7 kJ/mol